## Computed isomers of C6H10FNO2 (isolated molecules, 298.15 K, machine-learned potential, ±0.8 kJ/mol)

| isomer | ΔH relative to the lowest isomer listed (kJ/mol) |
| --- | --- |
| COC(=O)CN(C)/C=C/F | 4 |
| COC(=O)CN(C)/C=C\F | 0 |